## Conformers, calculated (isolated molecules, atoms numbered as in the SMILES, hydrogens last, ±0.004 eV)

### NC(=O)[C@@](N)(O)Cc1cccs1

conformer,shape,relative energy (eV)
1,H13-N1-C2-O3 5°; N1-C2-C4-N5 34°; C2-C4-N5-H15 77°; C2-C4-O6-H17 21°; C2-C4-C7-C8 178°; hydrogen bond O6-H···O3 2.02 Å,0.000
2,H13-N1-C2-O3 3°; N1-C2-C4-N5 35°; C2-C4-N5-H15 75°; C2-C4-O6-H17 20°; C2-C4-C7-C8 178°; hydrogen bond O6-H···O3 2.01 Å,0.016
3,H13-N1-C2-O3 -173°; N1-C2-C4-N5 28°; C2-C4-N5-H15 66°; C2-C4-O6-H17 24°; C2-C4-C7-C8 53°; hydrogen bond O6-H···O3 2.04 Å,0.030
4,H13-N1-C2-O3 7°; N1-C2-C4-N5 44°; C2-C4-N5-H15 72°; C2-C4-O6-H17 15°; C2-C4-C7-C8 -52°; hydrogen bond O6-H···O3 1.98 Å,0.045
5,H13-N1-C2-O3 -172°; N1-C2-C4-N5 -139°; C2-C4-N5-H15 -152°; C2-C4-O6-H17 -97°; C2-C4-C7-C8 172°,0.075

### NC(=O)C[C@@](N)(O)C1CC1

conformer,shape,relative energy (eV)
1,H11-N1-C2-O3 1°; N1-C2-C4-C5 152°; C2-C4-C5-N6 -60°; C4-C5-N6-H15 -174°; C4-C5-O7-H17 -52°; hydrogen bond O7-H···O3 1.96 Å,0.000
2,H11-N1-C2-O3 -1°; N1-C2-C4-C5 -132°; C2-C4-C5-N6 -177°; C4-C5-N6-H15 -173°; C4-C5-O7-H17 36°; hydrogen bond O7-H···O3 1.86 Å,0.015
3,H11-N1-C2-O3 -3°; N1-C2-C4-C5 164°; C2-C4-C5-N6 -64°; C4-C5-N6-H15 58°; C4-C5-O7-H17 -56°; hydrogen bond O7-H···O3 2.00 Å,0.067
4,H11-N1-C2-O3 12°; N1-C2-C4-C5 61°; C2-C4-C5-N6 179°; C4-C5-N6-H15 -157°; C4-C5-O7-H17 -92°; hydrogen bond N1-H···O7 2.10 Å,0.142

### NC(=O)C[C@@](N)(O)c1ccc(Cl)cc1

conformer,shape,relative energy (eV)
1,H15-N1-C2-O3 -2°; N1-C2-C4-C5 156°; C2-C4-C5-N6 -61°; C4-C5-N6-H19 67°; C4-C5-O7-H21 -53°; hydrogen bond O7-H···O3 1.96 Å,0.000
2,H15-N1-C2-O3 -171°; N1-C2-C4-C5 -130°; C2-C4-C5-N6 180°; C4-C5-N6-H19 69°; C4-C5-O7-H21 37°; hydrogen bond O7-H···O3 1.87 Å,0.017
3,H15-N1-C2-O3 6°; N1-C2-C4-C5 121°; C2-C4-C5-N6 67°; C4-C5-N6-H19 -161°; C4-C5-O7-H21 -87°; hydrogen bond N6-H···O3 2.10 Å,0.110
4,H15-N1-C2-O3 168°; N1-C2-C4-C5 -36°; C2-C4-C5-N6 -52°; C4-C5-N6-H19 63°; C4-C5-O7-H21 178°; hydrogen bond N1-H···O7 2.06 Å,0.150

### NC(=O)C[C@@](N)(O)c1ccccc1

conformer,shape,relative energy (eV)
1,H14-N1-C2-O3 176°; N1-C2-C4-C5 155°; C2-C4-C5-N6 -60°; C4-C5-N6-H18 67°; C4-C5-O7-H20 -53°; hydrogen bond O7-H···O3 1.96 Å,0.000
2,H14-N1-C2-O3 -7°; N1-C2-C4-C5 -127°; C2-C4-C5-N6 180°; C4-C5-N6-H18 -175°; C4-C5-O7-H20 37°; hydrogen bond O7-H···O3 1.88 Å,0.013
3,H14-N1-C2-O3 8°; N1-C2-C4-C5 118°; C2-C4-C5-N6 67°; C4-C5-N6-H18 -38°; C4-C5-O7-H20 -87°; hydrogen bond N6-H···O3 2.11 Å,0.102
4,H14-N1-C2-O3 9°; N1-C2-C4-C5 116°; C2-C4-C5-N6 66°; C4-C5-N6-H18 65°; C4-C5-O7-H20 -176°; hydrogen bond N6-H···O3 2.21 Å,0.166